Effects of one substituent (calculated, isolated molecules, 298.15 K, ±0.03 eV)

**Bond dissociation enthalpy**

substituent	molecule	product	bond dissociation enthalpy (eV)
2-thienyl	NC(C(=O)NCOc1ccccc1)c1cccs1	[NH2] + O=C([CH]c1cccs1)NCOc1ccccc1	3.167
cyclopropyl	NC(C(=O)NCOc1ccccc1)C1CC1	[NH2] + O=C([CH]C1CC1)NCOc1ccccc1	3.515
methoxycarbonyl	COC(=O)C(N)C(=O)NCOc1ccccc1	COC(=O)[CH]C(=O)NCOc1ccccc1 + [NH2]	3.539
trimethylsilyl	C[Si](C)(C)C(N)C(=O)NCOc1ccccc1	C[Si](C)(C)[CH]C(=O)NCOc1ccccc1 + [NH2]	3.647
carbamoyl	NC(=O)C(N)C(=O)NCOc1ccccc1	NC(=O)[CH]C(=O)NCOc1ccccc1 + [NH2]	3.667
H	NCC(=O)NCOc1ccccc1	[NH2] + [CH2]C(=O)NCOc1ccccc1	3.676
cyanomethyl	N#CCC(N)C(=O)NCOc1ccccc1	N#CC[CH]C(=O)NCOc1ccccc1 + [NH2]	3.691
2-hydroxyethyl	NC(CCO)C(=O)NCOc1ccccc1	[NH2] + O=C([CH]CCO)NCOc1ccccc1	3.701

**Deprotonation enthalpy**

substituent	molecule	product	deprotonation enthalpy (eV)
carbamoyl	CC(O)CC(N)=O	CC([O-])CC(N)=O	15.427
2-hydroxyethyl	CC(O)CCCO	CC([O-])CCCO	15.559
difluoromethyl	CC(O)CC(F)F	CC([O-])CC(F)F	15.840
chloro	CC(O)CCl	CC([O-])CCl	15.876
carboxymethyl	CC(O)CCC(=O)O	CC([O-])CCC(=O)O	15.999
fluoro	CC(O)CF	CC([O-])CF	16.046
phenyl	CC(O)Cc1ccccc1	CC([O-])Cc1ccccc1	16.072
ethynyl	C#CCC(C)O	C#CCC(C)[O-]	16.073
methoxycarbonyl	COC(=O)CC(C)O	COC(=O)CC(C)[O-]	16.104
methoxy	COCC(C)O	COCC(C)[O-]	16.230
dimethylamino	CC(O)CN(C)C	CC([O-])CN(C)C	16.280
H	2-propanol, CC(C)O	CC(C)[O-]	16.350

**Hydrolysis of the C(=O)-N bond with O**

substituent	molecule	product	reaction enthalpy (eV)
chloro	CC(=O)OCOC(=O)NCCl	CC(=O)OCOC(=O)O + NCCl	0.229
trifluoromethyl	CC(=O)OCOC(=O)NCC(F)(F)F	CC(=O)OCOC(=O)O + NCC(F)(F)F	0.290
nitro	CC(=O)OCOC(=O)NC[N+](=O)[O-]	CC(=O)OCOC(=O)O + NC[N+](=O)[O-]	0.320
ethynyl	C#CCNC(=O)OCOC(C)=O	C#CCN + CC(=O)OCOC(=O)O	0.329
methoxy	COCNC(=O)OCOC(C)=O	CC(=O)OCOC(=O)O + COCN	0.356
formyl	CC(=O)OCOC(=O)NCC=O	CC(=O)OCOC(=O)O + NCC=O	0.358
methylsulfonyl	CC(=O)OCOC(=O)NCS(C)(=O)=O	CC(=O)OCOC(=O)O + CS(=O)(=O)CN	0.407
methyl	CCNC(=O)OCOC(C)=O	CC(=O)OCOC(=O)O + CCN	0.421
dimethylamino	CC(=O)OCOC(=O)NCN(C)C	CC(=O)OCOC(=O)O + CN(C)CN	0.428
acetyl	CC(=O)CNC(=O)OCOC(C)=O	CC(=O)CN + CC(=O)OCOC(=O)O	0.434
isopropyl	CC(=O)OCOC(=O)NCC(C)C	CC(=O)OCOC(=O)O + CC(C)CN	0.470
tert-butyl	CC(=O)OCOC(=O)NCC(C)(C)C	CC(=O)OCOC(=O)O + CC(C)(C)CN	0.483